Reaction enthalpies from bond strengths, computed (gas phase, 298.15 K, bond dissociation enthalpies in kcal/mol, ±0.5 kcal/mol)

CC(C)(CN)CO + hydrogen sulfide (S) → CC(C)(S)CO + methylamine (CN)
Broken: C-C in CC(C)(CN)CO 83.0, S-H in hydrogen sulfide (S) 90.9
Formed: C-S in CC(C)(S)CO 75.4, C-H in methylamine (CN) 92.7
ΔH = 173.9 - 168.1 = 5.8 kcal/mol